Calculated conformers (gas phase, atoms numbered as in the SMILES, hydrogens last, from a machine-learned potential, ±0.4 kJ/mol)

CC(=O)O[C@@H]1C=C(c2ccncc2)C1:

| conformer | shape | relative energy (kJ/mol) |
| --- | --- | --- |
| 1 | C1-C2-O4-C5 179°; C2-O4-C5-C6 174°; C6-C7-C8-C9 0° | 0.00 |
| 2 | C1-C2-O4-C5 -178°; C2-O4-C5-C6 51°; C6-C7-C8-C9 2° | 11.51 |
| 3 | C1-C2-O4-C5 2°; C2-O4-C5-C6 179°; C6-C7-C8-C9 0° | 29.69 |

CC(C)(C)C1=C[C@@H]([C@H]2CO2)C1:

| conformer | shape | relative energy (kJ/mol) |
| --- | --- | --- |
| 1 | C1-C2-C5-C6 -2°; C6-C7-C8-C9 -155° | 0.00 |
| 2 | C1-C2-C5-C6 120°; C6-C7-C8-C9 -27° | 0.97 |
| 3 | C1-C2-C5-C6 121°; C6-C7-C8-C9 73° | 3.00 |

CC(C)(C)C1=C[C@@H](N)C1:

| conformer | shape | relative energy (kJ/mol) |
| --- | --- | --- |
| 1 | C1-C2-C5-C6 -3°; C6-C7-N8-H21 172° | 0.00 |
| 2 | C1-C2-C5-C6 121°; C6-C7-N8-H21 177° | 5.52 |

CC(C)(C)[C@@H]1C=C(C2CCC2)C1:

| conformer | shape | relative energy (kJ/mol) |
| --- | --- | --- |
| 1 | C1-C2-C5-C6 168°; C6-C7-C8-C9 -134° | 0.00 |
| 2 | C1-C2-C5-C6 45°; C6-C7-C8-C9 -7° | 0.41 |
| 3 | C1-C2-C5-C6 169°; C6-C7-C8-C9 111° | 0.95 |
| 4 | C1-C2-C5-C6 -74°; C6-C7-C8-C9 -8° | 1.91 |
| 5 | C1-C2-C5-C6 48°; C6-C7-C8-C9 105° | 2.73 |

CC(C)(C)[C@@H]1C=C([C@H]2CO2)C1:

| conformer | shape | relative energy (kJ/mol) |
| --- | --- | --- |
| 1 | C1-C2-C5-C6 168°; C6-C7-C8-C9 153° | 0.00 |
| 2 | C1-C2-C5-C6 168°; C6-C7-C8-C9 -68° | 4.31 |

CC(C)(C)[C@@H]1C=C(c2ccco2)C1:

| conformer | shape | relative energy (kJ/mol) |
| --- | --- | --- |
| 1 | C1-C2-C5-C6 47°; C6-C7-C8-C9 179° | 0.00 |
| 2 | C1-C2-C5-C6 170°; C6-C7-C8-C9 -1° | 4.22 |